# Conformers (computed, isolated molecules, atoms numbered as in the SMILES, hydrogens last, ±0.4 kJ/mol)

## NC(=O)[C@H]1CC[C@H](O)CC1

conformer,shape,energy above the lowest (kJ/mol)
1,H11-N1-C2-O3 -176°; N1-C2-C4-C5 125°; C6-C7-O8-H19 57°; C2 on C4 equatorial; O8 on C7 equatorial,0.0
2,H11-N1-C2-O3 177°; N1-C2-C4-C5 120°; C6-C7-O8-H19 -61°; C2 on C4 equatorial; O8 on C7 equatorial,1.7
3,H11-N1-C2-O3 -9°; N1-C2-C4-C5 55°; C6-C7-O8-H19 61°; C2 on C4 axial; O8 on C7 axial,5.4
4,H11-N1-C2-O3 -174°; N1-C2-C4-C5 -62°; C6-C7-O8-H19 -177°; C2 on C4 equatorial; O8 on C7 equatorial,6.9
5,H11-N1-C2-O3 -2°; N1-C2-C4-C5 -63°; C6-C7-O8-H19 -62°; C2 on C4 equatorial; O8 on C7 equatorial,7.6

## NC(=O)[C@H]1CC[C@@H]([SiH3])CC1

conformer,shape,energy above the lowest (kJ/mol)
1,H11-N1-C2-O3 177°; N1-C2-C4-C5 120°; C2 on C4 equatorial; Si8 on C7 axial,0.0
2,H11-N1-C2-O3 179°; N1-C2-C4-C5 -62°; C2 on C4 equatorial; Si8 on C7 axial,4.1
3,H11-N1-C2-O3 -179°; N1-C2-C4-C5 136°,17.1
4,H11-N1-C2-O3 176°; N1-C2-C4-C5 98°,18.1
5,H11-N1-C2-O3 177°; N1-C2-C4-C5 77°,18.6